Reaction enthalpies from bond strengths, computed (gas phase, 298.15 K, bond dissociation enthalpies in kcal/mol, ±0.5 kcal/mol):

COCc1ccc([SiH3])cc1 + [H][H] -> COC + [SiH3]c1ccccc1: ΔH -5.6 kcal/mol
  broken: C-C in COCc1ccc([SiH3])cc1 98.9, H-H in [H][H] 104.1
  formed: C-H in COC 96.1, C-H in [SiH3]c1ccccc1 112.5